Bond dissociation enthalpy by substituent (calculated, isolated molecules, 298.15 K, ±2 kJ/mol):

substituent: molecule | product | bond dissociation enthalpy (kJ/mol)
chloro: NC(C=O)C(=O)NCCl | N[C](C=O)C(=O)NCCl + [H] | 299.7
trifluoromethyl: NC(C=O)C(=O)NCC(F)(F)F | N[C](C=O)C(=O)NCC(F)(F)F + [H] | 300.7
methoxy: COCNC(=O)C(N)C=O | COCNC(=O)[C](N)C=O + [H] | 300.8
carboxy: NC(C=O)C(=O)NCC(=O)O | N[C](C=O)C(=O)NCC(=O)O + [H] | 317.3
ethynyl: C#CCNC(=O)C(N)C=O | C#CCNC(=O)[C](N)C=O + [H] | 319.6
isopropyl: CC(C)CNC(=O)C(N)C=O | CC(C)CNC(=O)[C](N)C=O + [H] | 321.6
amino: NCNC(=O)C(N)C=O | NCNC(=O)[C](N)C=O + [H] | 321.9
aminomethyl: NCCNC(=O)C(N)C=O | NCCNC(=O)[C](N)C=O + [H] | 323.1